## Calculated bond lengths and angles of COC(O)(CCF)OC (isolated molecules, atoms numbered as in the SMILES, hydrogens last)

| bond | length (Å) |
| --- | --- |
| C1-O2 | 1.420 |
| O2-C3 | 1.394 |
| C3-O4 | 1.394 |
| C3-C5 | 1.520 |
| C5-C6 | 1.508 |
| C6-F7 | 1.393 |
| C3-O8 | 1.401 |
| O8-C9 | 1.421 |
| C1-H10 | 1.091 |
| C1-H11 | 1.085 |
| C1-H12 | 1.089 |
| O4-H13 | 0.961 |
| C5-H14 | 1.090 |
| C5-H15 | 1.089 |
| C6-H16 | 1.088 |
| C6-H17 | 1.088 |
| C9-H18 | 1.089 |
| C9-H19 | 1.085 |
| C9-H20 | 1.088 |

| angle | value (degrees) |
| --- | --- |
| C1-O2-C3 | 114.6 |
| O2-C3-O4 | 111.8 |
| O2-C3-C5 | 105.4 |
| O2-C3-O8 | 111.7 |
| O4-C3-C5 | 108.7 |
| O4-C3-O8 | 104.4 |
| C5-C3-O8 | 114.9 |
| C3-C5-C6 | 114.0 |
| C5-C6-F7 | 110.7 |
| C3-O8-C9 | 115.5 |